Computed bond dissociation enthalpy by substituent (isolated molecules, 298.15 K, machine-learned potential, ±0.5 kcal/mol)

| substituent | molecule | product | bond dissociation enthalpy (kcal/mol) |
| --- | --- | --- | --- |
| H | OC(O)C[SiH3] | [O]C(O)C[SiH3] + [H] | 106.4 |
| propargyl | C#CCC(O)(O)C[SiH3] | C#CCC([O])(O)C[SiH3] + [H] | 107.7 |
| 2-oxopropyl | CC(=O)CC(O)(O)C[SiH3] | CC(=O)CC([O])(O)C[SiH3] + [H] | 108.2 |
| 4-cyanophenyl | N#Cc1ccc(C(O)(O)C[SiH3])cc1 | N#Cc1ccc(C([O])(O)C[SiH3])cc1 + [H] | 107.7 |
| formyl | O=CC(O)(O)C[SiH3] | [O]C(O)(C=O)C[SiH3] + [H] | 103.8 |

| substituent | molecule | product | bond dissociation enthalpy (kcal/mol) |
| --- | --- | --- | --- |
| propynyl | CC#CCC[N+](C)(C)[O-] | CC#CC[CH][N+](C)(C)[O-] + [H] | 101.1 |
| tert-butyl | CC(C)(C)CC[N+](C)(C)[O-] | CC(C)(C)C[CH][N+](C)(C)[O-] + [H] | 99.5 |
| methoxymethyl | COCCC[N+](C)(C)[O-] | COCC[CH][N+](C)(C)[O-] + [H] | 100.5 |
| phenyl | C[N+](C)([O-])CCc1ccccc1 | C[N+](C)([O-])[CH]Cc1ccccc1 + [H] | 100.1 |
| carboxy | C[N+](C)([O-])CCC(=O)O | C[N+](C)([O-])[CH]CC(=O)O + [H] | 99.6 |

| substituent | molecule | product | bond dissociation enthalpy (kcal/mol) |
| --- | --- | --- | --- |
| H | CCC(C)C(=O)OO | CC[C](C)C(=O)OO + [H] | 91.1 |
| carboxy | CC(CCC(=O)O)C(=O)OO | C[C](CCC(=O)O)C(=O)OO + [H] | 90.7 |
| benzyl | CC(CCCc1ccccc1)C(=O)OO | C[C](CCCc1ccccc1)C(=O)OO + [H] | 90.8 |
| dimethylamino | CC(CCN(C)C)C(=O)OO | C[C](CCN(C)C)C(=O)OO + [H] | 90.5 |
| hydroxymethyl | CC(CCCO)C(=O)OO | C[C](CCCO)C(=O)OO + [H] | 90.6 |